Calculated isomers (isolated molecules, 298.15 K)

C2H4BrNS (±0.011 eV):

| isomer | relative enthalpy (eV) |
| --- | --- |
| S[C@H]1C[N@]1Br | 2.236 |
| NCC(=S)Br | 0.775 |
| N=C(S)CBr | 0.439 |
| N=C(Br)CS | 0.424 |
| NC(=S)CBr | 0.000 |

C14H18N2OS2 (±0.04 eV):

| isomer | relative enthalpy (eV) |
| --- | --- |
| CC[C@]12CCCS[C@@H]1CS[C@@H](C#Cc1conn1)C2 | 3.000 |
| C=Cc1csnc1[C@](CC)(CC#N)CSCC(C)=O | 0.702 |
| O=C(CS[C@H]1NCCS1)[C@H]1CCNc2ccccc21 | 0.000 |

C8H15ClO2Si (±0.01 eV):

| isomer | relative enthalpy (eV) |
| --- | --- |
| C[Si](C)(C)[C@H](O)/C=C\C(=O)CCl | 0.061 |
| C[Si](C)(C)[C@H](O)/C=C/C(=O)CCl | 0.000 |

C8H10N6O (±0.011 eV):

| isomer | relative enthalpy (eV) |
| --- | --- |
| C/C=C\C(C#N)=C/n1nnc(OCN)n1 | 0.181 |
| C/C=C\C(C#N)=C\n1nnc(OCN)n1 | 0.162 |
| C/C=C/C(C#N)=C/n1nnc(OCN)n1 | 0.063 |
| C/C=C/C(C#N)=C\n1nnc(OCN)n1 | 0.000 |

C15H16O3 (±0.012 eV):

| isomer | relative enthalpy (eV) |
| --- | --- |
| C=C/C=C(\C(=O)CC(C)=O)c1ccc(OC)cc1 | 0.098 |
| C=C/C=C(/C(=O)CC(C)=O)c1ccc(OC)cc1 | 0.000 |

C5H10BNO3 (±0.02 eV):

| isomer | relative enthalpy (eV) |
| --- | --- |
| CC(=O)NCBCC(=O)O | 2.577 |
| CN(/C=C/C=O)CB(O)O | 0.959 |
| NC(=O)[C@H]1CC[C@@H]1B(O)O | 0.000 |

C7H4F4N2O (±0.03 eV):

| isomer | relative enthalpy (eV) |
| --- | --- |
| CC(=O)c1c(F)cnnc1C(F)(F)F | 1.366 |
| NC(=O)c1nc(C(F)F)cc(F)c1F | 0.000 |

C6H10BNO2 (±0.009 eV):

| isomer | relative enthalpy (eV) |
| --- | --- |
| OB(O)/C=C\C=N/C1CC1 | 0.369 |
| OB(O)/C=C/C=N\C1CC1 | 0.254 |
| OB(O)/C=C/C=N/C1CC1 | 0.100 |
| OB(O)/C=C\C=N\C1CC1 | 0.000 |